Bonds broken and formed (computed, isolated molecules, 298.15 K, bond dissociation enthalpies in kcal/mol, ±0.5 kcal/mol)

CCCC(=O)CC#N + chlorine (ClCl) -> N#CCC(=O)CCCCl + hydrogen chloride (Cl)
Broken: C-H in CCCC(=O)CC#N 101.7, Cl-Cl in chlorine (ClCl) 57.8
Formed: C-Cl in N#CCC(=O)CCCCl 85.8, H-Cl in hydrogen chloride (Cl) 103.0
ΔH = 159.5 - 188.8 = -29.3 kcal/mol